Conformers, calculated (gas phase, atoms numbered as in the SMILES, hydrogens last, ±0.1 kcal/mol):

NN[C@@H]1CSCN[C@@H]1C(=O)O[C@H]1CC[C@H]2Cc3cnsc3C[C@H]21:

conformer: shape, relative energy (kcal/mol)
1: H24-N1-N2-C3 -95°; N1-N2-C3-C4 173°; N7-C8-C9-O10 5°; C8-C9-O11-C12 175°; C9-O11-C12-C13 79°; N2 on C3 axial; C9 on C8 equatorial, 0.00
2: H24-N1-N2-C3 -150°; N1-N2-C3-C4 -54°; N7-C8-C9-O10 18°; C8-C9-O11-C12 180°; C9-O11-C12-C13 96°; N2 on C3 axial; C9 on C8 equatorial, 0.24
3: H24-N1-N2-C3 -147°; N1-N2-C3-C4 -54°; N7-C8-C9-O10 -178°; C8-C9-O11-C12 -178°; C9-O11-C12-C13 166°; N2 on C3 axial; C9 on C8 equatorial, 1.60
4: H24-N1-N2-C3 39°; N1-N2-C3-C4 -63°; N7-C8-C9-O10 11°; C8-C9-O11-C12 -178°; C9-O11-C12-C13 162°; N2 on C3 axial; C9 on C8 equatorial, 1.88
5: H24-N1-N2-C3 -180°; N1-N2-C3-C4 162°; N7-C8-C9-O10 -171°; C8-C9-O11-C12 -180°; C9-O11-C12-C13 73°; N2 on C3 axial; C9 on C8 equatorial, 2.08

C#C[C@@H](c1ccccc1)c1ccc([N+](=O)[O-])cc1:

1: C2-C3-C4-C5 61°; C2-C3-C10-C11 -7°; C12-C13-N14-O15 -1°, 0.00
2: C2-C3-C4-C5 -165°; C2-C3-C10-C11 126°; C12-C13-N14-O15 -180°, 0.14
3: C2-C3-C4-C5 -142°; C2-C3-C10-C11 153°; C12-C13-N14-O15 0°, 0.21

COC=C=CCSC:

1: C1-O2-C3-C4 1°; C4-C5-C6-S7 121°; C5-C6-S7-C8 -65°, 0.00
2: C1-O2-C3-C4 0°; C4-C5-C6-S7 114°; C5-C6-S7-C8 -66°, 0.06
3: C1-O2-C3-C4 1°; C4-C5-C6-S7 109°; C5-C6-S7-C8 172°, 1.36
4: C1-O2-C3-C4 0°; C4-C5-C6-S7 116°; C5-C6-S7-C8 171°, 1.87
5: C1-O2-C3-C4 -1°; C4-C5-C6-S7 114°; C5-C6-S7-C8 70°, 1.93

COC(=O)CSCC=O:

1: C1-O2-C3-O4 1°; O2-C3-C5-S6 -176°; C3-C5-S6-C7 -67°; C5-S6-C7-C8 -66°; S6-C7-C8-O9 99°, 0.00
2: C1-O2-C3-O4 2°; O2-C3-C5-S6 100°; C3-C5-S6-C7 65°; C5-S6-C7-C8 63°; S6-C7-C8-O9 -1°, 0.53
3: C1-O2-C3-O4 -2°; O2-C3-C5-S6 -169°; C3-C5-S6-C7 81°; C5-S6-C7-C8 -62°; S6-C7-C8-O9 112°, 0.90
4: C1-O2-C3-O4 -6°; O2-C3-C5-S6 -88°; C3-C5-S6-C7 -55°; C5-S6-C7-C8 86°; S6-C7-C8-O9 4°, 1.11
5: C1-O2-C3-O4 1°; O2-C3-C5-S6 -157°; C3-C5-S6-C7 -66°; C5-S6-C7-C8 -61°; S6-C7-C8-O9 5°, 1.40

CO[C@@]1([C@@H](C)c2ccc([C@H](O)c3ccccc3)nc2)CO1:

1: C1-O2-C3-C4 -177°; O2-C3-C4-C5 -57°; C3-C4-C6-C7 -70°; C8-C9-C10-O11 176°; C9-C10-O11-H32 7°; hydrogen bond O11-H···N18 1.93 Å, 0.00
2: C1-O2-C3-C4 69°; O2-C3-C4-C5 51°; C3-C4-C6-C7 77°; C8-C9-C10-O11 -178°; C9-C10-O11-H32 0°; hydrogen bond O11-H···N18 1.93 Å, 1.29
3: C1-O2-C3-C4 107°; O2-C3-C4-C5 170°; C3-C4-C6-C7 -72°; C8-C9-C10-O11 170°; C9-C10-O11-H32 13°; hydrogen bond O11-H···N18 1.94 Å, 1.80
4: C1-O2-C3-C4 90°; O2-C3-C4-C5 168°; C3-C4-C6-C7 119°; C8-C9-C10-O11 179°; C9-C10-O11-H32 4°; hydrogen bond O11-H···N18 1.93 Å, 2.47
5: C1-O2-C3-C4 -66°; O2-C3-C4-C5 -175°; C3-C4-C6-C7 -48°; C8-C9-C10-O11 -180°; C9-C10-O11-H32 2°; hydrogen bond O11-H···N18 1.92 Å, 2.90

CO[C@@]1([C@H](C)c2ccc([C@H](O)c3ccccc3)nc2)CO1:

1: C1-O2-C3-C4 -179°; O2-C3-C4-C5 -62°; C3-C4-C6-C7 70°; C8-C9-C10-O11 177°; C9-C10-O11-H32 6°; hydrogen bond O11-H···N18 1.92 Å, 0.00
2: C1-O2-C3-C4 88°; O2-C3-C4-C5 60°; C3-C4-C6-C7 -65°; C8-C9-C10-O11 -177°; C9-C10-O11-H32 0°; hydrogen bond O11-H···N18 1.93 Å, 1.73
3: C1-O2-C3-C4 63°; O2-C3-C4-C5 172°; C3-C4-C6-C7 -136°; C8-C9-C10-O11 170°; C9-C10-O11-H32 12°; hydrogen bond O11-H···N18 1.94 Å, 1.85
4: C1-O2-C3-C4 109°; O2-C3-C4-C5 63°; C3-C4-C6-C7 91°; C8-C9-C10-O11 172°; C9-C10-O11-H32 10°; hydrogen bond O11-H···N18 1.93 Å, 2.02